Calculated conformers (isolated molecules, atoms numbered as in the SMILES, hydrogens last, ±0.4 kJ/mol)

CNc1cccc(N(C)C/C=C/[C@@H]2CO[C@@H]3CO[C@H]23)c1

conformer: shape | energy above the lowest (kJ/mol)
1: C1-N2-C3-C4 161°; C6-C7-N8-C9 1°; C7-N8-C10-C11 97°; N8-C10-C11-C12 -10°; C11-C12-C13-C14 -129° | 0.00
2: C1-N2-C3-C4 -17°; C6-C7-N8-C9 -169°; C7-N8-C10-C11 -69°; N8-C10-C11-C12 -120°; C11-C12-C13-C14 -117° | 3.00
3: C1-N2-C3-C4 -164°; C6-C7-N8-C9 4°; C7-N8-C10-C11 -143°; N8-C10-C11-C12 -120°; C11-C12-C13-C14 -114° | 4.59
4: C1-N2-C3-C4 164°; C6-C7-N8-C9 172°; C7-N8-C10-C11 93°; N8-C10-C11-C12 -4°; C11-C12-C13-C14 -117° | 4.95
5: C1-N2-C3-C4 -18°; C6-C7-N8-C9 175°; C7-N8-C10-C11 111°; N8-C10-C11-C12 122°; C11-C12-C13-C14 -113° | 6.32

CNc1cccc(N(C)C/C=C/[C@@H]2CO[C@H]3CO[C@@H]23)c1

1: C1-N2-C3-C4 -20°; C6-C7-N8-C9 5°; C7-N8-C10-C11 86°; N8-C10-C11-C12 0°; C11-C12-C13-C14 93° | 0.00
2: C1-N2-C3-C4 -164°; C6-C7-N8-C9 179°; C7-N8-C10-C11 93°; N8-C10-C11-C12 -2°; C11-C12-C13-C14 94° | 2.10
3: C1-N2-C3-C4 18°; C6-C7-N8-C9 -7°; C7-N8-C10-C11 -83°; N8-C10-C11-C12 125°; C11-C12-C13-C14 -147° | 3.53
4: C1-N2-C3-C4 164°; C6-C7-N8-C9 -4°; C7-N8-C10-C11 106°; N8-C10-C11-C12 119°; C11-C12-C13-C14 15° | 3.74
5: C1-N2-C3-C4 -162°; C6-C7-N8-C9 -174°; C7-N8-C10-C11 91°; N8-C10-C11-C12 -129°; C11-C12-C13-C14 -126° | 4.36

CNc1cccc(N(C)C/C=C/[C@@H]2CO[C@H]3CO[C@H]23)c1

1: C1-N2-C3-C4 15°; C6-C7-N8-C9 8°; C7-N8-C10-C11 83°; N8-C10-C11-C12 -4°; C11-C12-C13-C14 -148°; hydrogen bond N2-H···O18 2.23 Å | 0.00
2: C1-N2-C3-C4 -164°; C6-C7-N8-C9 11°; C7-N8-C10-C11 -65°; N8-C10-C11-C12 127°; C11-C12-C13-C14 -115° | 10.71
3: C1-N2-C3-C4 -163°; C6-C7-N8-C9 179°; C7-N8-C10-C11 93°; N8-C10-C11-C12 -3°; C11-C12-C13-C14 130° | 11.00
4: C1-N2-C3-C4 -164°; C6-C7-N8-C9 167°; C7-N8-C10-C11 86°; N8-C10-C11-C12 -4°; C11-C12-C13-C14 10° | 13.19
5: C1-N2-C3-C4 19°; C6-C7-N8-C9 -14°; C7-N8-C10-C11 79°; N8-C10-C11-C12 -4°; C11-C12-C13-C14 11° | 13.87